Bond dissociation enthalpies (calculated, gas phase, 298.15 K, ±0.5 kcal/mol)

**Fc1snnc1Cl**

bond	radicals formed	bond dissociation enthalpy (kcal/mol)
C-Cl	Fc1[c]nns1 + [Cl]	97.4
C-F	[F] + Clc1[c]snn1	121.6

**N#CC#Cc1cnns1**

bond	radicals formed	bond dissociation enthalpy (kcal/mol)
C-H	N#CC#Cc1[c]nns1 + [H]	117.9
C-C	[C]#CC#N + [c]1cnns1	145.7
C-C	[C]#N + [C]#Cc1cnns1	150.4

**N#CC#Cc1nnns1**

bond	radicals formed	bond dissociation enthalpy (kcal/mol)
C-C	[C]#CC#N + [c]1nnns1	139.9
C-C	[C]#N + [C]#Cc1nnns1	151.3

**N#CC(=O)c1nnsn1**

bond	radicals formed	bond dissociation enthalpy (kcal/mol)
C-C	N#C[C]=O + [c]1nnsn1	97.3
C-C	[C]#N + O=[C]c1nnsn1	105.0